**Calculated proton affinities (isolated molecules, 298.15 K, from a machine-learned potential, ±0.5 kcal/mol)**

C#Cc1cccc(S(=O)(=O)NCOC)c1

| ion formed | atom | proton affinity (kcal/mol) |
| --- | --- | --- |
| C#Cc1cccc(S(=O)(=O)NC[OH+]C)c1 | O | 201.8 |
| C#Cc1cccc(S(=O)(=[OH+])NCOC)c1 | O | 201.2 |

C=CCP(C)C

| ion formed | atom | proton affinity (kcal/mol) |
| --- | --- | --- |
| C=CC[PH+](C)C | P | 229.0 |